Acidities (computed, gas phase, 298.15 K, ±0.02 eV)

COC(=O)c1cc(NC(C)=O)n[nH]1

ion formed	atom	deprotonation enthalpy (eV)
COC(=O)c1cc(NC(C)=O)n[n-]1	N	14.683
COC(=O)c1cc([N-]C(C)=O)n[nH]1	N	15.082
[CH2-]C(=O)Nc1cc(C(=O)OC)[nH]n1	C	15.917

CN(C)c1ccnc(CO)c1

ion formed	atom	deprotonation enthalpy (eV)
CN(C)c1ccnc(C[O-])c1	O	16.135

C=CC1CCN(C#N)C(=O)C1

ion formed	atom	deprotonation enthalpy (eV)
C=CC1[CH-]C(=O)N(C#N)CC1	C	15.298

CC(=O)Nc1cc(C2CC2)ccc1CO

ion formed	atom	deprotonation enthalpy (eV)
CC(=O)[N-]c1cc(C2CC2)ccc1CO	N	15.046
[CH2-]C(=O)Nc1cc(C2CC2)ccc1CO	C	15.711

O=C(CO)Cc1ccc(F)cc1

ion formed	atom	deprotonation enthalpy (eV)
O=C([CH-]c1ccc(F)cc1)CO	C	14.719
O=C([CH-]O)Cc1ccc(F)cc1	C	15.358
O=C(C[O-])Cc1ccc(F)cc1	O	15.565

CC(=O)OCCCCC1CC1

ion formed	atom	deprotonation enthalpy (eV)
[CH2-]C(=O)OCCCCC1CC1	C	16.053

CCc1ccc(N)o1

ion formed	atom	deprotonation enthalpy (eV)
CCc1ccc([NH-])o1	N	15.819

COC(=O)c1cc(OC(C)=O)ccc1S

ion formed	atom	deprotonation enthalpy (eV)
COC(=O)c1cc(OC(C)=O)ccc1[S-]	S	14.535
[CH2-]C(=O)Oc1ccc(S)c(C(=O)OC)c1	C	15.490

CC1CCC([N+](=O)[O-])CC1

ion formed	atom	deprotonation enthalpy (eV)
CC1CC[C-]([N+](=O)[O-])CC1	C	15.493

CC(=O)Nc1nnns1

ion formed	atom	deprotonation enthalpy (eV)
CC(=O)[N-]c1nnns1	N	14.130
[CH2-]C(=O)Nc1nnns1	C	15.039

Nc1ccc(C=CS)cc1

ion formed	atom	deprotonation enthalpy (eV)
Nc1ccc(C=C[S-])cc1	S	14.701
[NH-]c1ccc(C=CS)cc1	N	15.425